# Bond strengths of CC(C)c1cc(S(C)(=O)=O)n[nH]1, calculated (isolated molecules, 298.15 K, ±0.5 kcal/mol)

bond	radicals formed	bond dissociation enthalpy (kcal/mol)
C-H	CC(C)c1[c]c(S(C)(=O)=O)n[nH]1 + [H]	122.5
C-C	C[CH]C + CS(=O)(=O)c1c[c][nH]n1	110.2
N-H	CC(C)C1=CC(S(C)(=O)=O)=N[N]1 + [H]	106.8
C-H	[CH2]S(=O)(=O)c1cc(C(C)C)[nH]n1 + [H]	104.8
C-H	[CH2]C(C)c1cc(S(C)(=O)=O)n[nH]1 + [H]	101.9
C-H	C[C](C)c1cc(S(C)(=O)=O)n[nH]1 + [H]	85.9
C-S	CC(C)c1c[c]n[nH]1 + C[S](=O)=O	85.4
C-C	[CH3] + C[CH]c1cc(S(C)(=O)=O)n[nH]1	77.2
C-S	CC(C)c1cc([S](=O)=O)n[nH]1 + [CH3]	73.0